Computed geometry and vibrations of N#C[C@H]1S[C@@H]1/C=N\O, C4H4N2OS (isolated molecules, Å, at the energy minimum)

Vibrational wavenumbers, cm⁻¹: 41, 118, 146, 229, 249, 326, 408, 472, 507, 544, 653, 674, 747, 889, 932, 970, 1013, 1063, 1140, 1167, 1264, 1337, 1368, 1424, 1703, 2294, 3170, 3186, 3219, 3847
Zero-point energy: 50.2 kcal/mol
Entropy at 298.15 K (vibrations below 60 cm^-1 counted as 60): 374.3 J/(mol K)
Rotational constants (GHz): 2.968, 1.027, 0.855

12
N#C[C@H]1S[C@@H]1/C=N\O
N 1.649 0.442 -1.514
H -0.908 -0.102 -0.766
C -1.871 0.210 1.718
C -0.543 -0.257 1.400
C 1.239 0.011 -0.385
N -2.929 0.599 1.976
S -0.374 -1.948 0.788
H 0.217 0.055 2.104
H 1.053 0.890 -3.214
C -0.149 -0.341 -0.038
O 0.604 0.560 -2.433
H 2.011 -0.120 0.363